## Calculated electron affinities of radicals (isolated molecules, 298.15 K, ±0.4 kcal/mol)

radical,anion,electron affinity (kcal/mol)
NCS[CH]C(N)=O,NCS[CH-]C(N)=O,42.6
NCS[CH]C=O,NCS[CH-]C=O,47.0
O=C(O)[CH]CSCBr,O=C(O)[CH-]CSCBr,53.0
NCSCC[O],NCSCC[O-],57.4
NCSC[S],NCSC[S-],57.7
O=C(O)[CH]SCC(=O)O,O=C(O)[CH-]SCC(=O)O,64.2
[NH]C(=O)CSCN,[NH-]C(=O)CSCN,71.7
[O]C(=O)CCSCBr,O=C([O-])CCSCBr,89.3
[O]C(=O)CSCC(=O)O,O=C([O-])CSCC(=O)O,105.9